# Geometry, computed (isolated molecules, Å, at the energy minimum)

26
C8H15NO2
H -2.433 -2.216 -0.858
H 1.158 1.739 1.681
C 0.549 -1.308 0.767
H -1.048 1.711 -2.827
C 0.370 1.539 0.944
C 1.607 -0.431 0.091
H 0.337 2.643 -2.228
H -2.191 -0.776 0.179
C -0.422 -1.872 -0.272
C -0.082 -0.536 1.918
H 0.399 0.116 -2.051
H 1.046 -2.189 1.188
H 0.686 -0.365 2.685
H 2.434 -0.266 0.785
C -0.468 1.953 -1.940
H -0.899 -1.087 2.379
H 1.817 1.596 -0.615
H 2.004 -0.945 -0.784
C 1.009 0.918 -0.294
N 0.017 0.723 -1.338
H -1.129 2.475 -1.250
O 0.025 -2.409 -1.263
O -0.622 0.706 1.510
H -2.142 -2.390 0.886
H -0.122 2.481 0.711
C -1.899 -1.809 -0.005
SMILES: CN[C@H]1COC[C@@H](C(C)=O)C1